Calculated forces (±9 meV/Å), one bond to hydrogen stretched or pressed. Atoms in the order of the SMILES, hydrogens last

| molecule | bond | relaxed length (Å) | length (Å) | force on H, away from its neighbour (meV/Å) | energy above the relaxed shape (meV) |
| --- | --- | --- | --- | --- | --- |
| NC/C=C(/O)Cc1cccs1 | C6–H19 | 1.091 | 1.004 | 3659 | 145 |
| NC/C=C\c1ccco1 | C6–H16 | 1.076 | 0.991 | 4002 | 158 |
| N#CCCCCC(=O)N=[N+]=[N-] | C4–H15 | 1.089 | 1.003 | 3691 | 147 |
| OCC(S)CO | C2–H8 | 1.090 | 1.417 | -4416 | 979 |
| CC/C=C/C=N\OC | C8–H17 | 1.088 | 1.305 | -3900 | 520 |
| C=C[C@@H](CCl)O/C=C\c1ccc([N+](=O)[O-])cc1 | C2–H20 | 1.084 | 1.193 | -2742 | 165 |